Electron affinities of radicals (computed, isolated molecules, 298.15 K, ±2 kJ/mol)

| radical | anion | electron affinity (kJ/mol) |
| --- | --- | --- |
| C=C[CH]C(=O)C=CCC(F)(F)F | C=C[CH-]C(=O)C=CCC(F)(F)F | 223 |
| C=CCC(=O)C=C[CH]C(N)=O | C=CCC(=O)C=C[CH-]C(N)=O | 243 |
| C=C[CH]C(=O)C=CCC(N)=O | C=C[CH-]C(=O)C=CCC(N)=O | 258 |
| C=CCC(=O)C=CCC([NH])=O | C=CCC(=O)C=CCC([NH-])=O | 322 |